Bond dissociation enthalpies, computed (isolated molecules, 298.15 K, from a machine-learned potential, ±2 kJ/mol)

**C#CC1CCCCC(NC(=O)Nc2ccc3nccnc3c2)C1**

| bond | radicals formed | bond dissociation enthalpy (kJ/mol) |
| --- | --- | --- |
| C-H | [C]#CC1CCCCC(NC(=O)Nc2ccc3nccnc3c2)C1 + hydrogen atom ([H]) | 555.8 |
| C-C | [C]#C + O=C(Nc1ccc2nccnc2c1)NC1C[CH]CCCC1 | 506.6 |
| C-H | C#CC1CCCCC(NC(=O)Nc2[c]c3nccnc3cc2)C1 + hydrogen atom ([H]) | 481.2 |
| C-H | C#CC1CCCCC(NC(=O)Nc2c[c]c3nccnc3c2)C1 + hydrogen atom ([H]) | 479.4 |
| C-H | C#CC1CCCCC(NC(=O)Nc2[c]cc3nccnc3c2)C1 + hydrogen atom ([H]) | 469.7 |
| C-N | C#CC1CCCCC(NC([NH])=O)C1 + [c]1ccc2nccnc2c1 | 442.9 |
| C-H | C#CC1CCCCC(NC(=O)Nc2ccc3n[c]cnc3c2)C1 + hydrogen atom ([H]) | 441.8 |
| C-H | C#CC1CCCCC(NC(=O)Nc2ccc3nc[c]nc3c2)C1 + hydrogen atom ([H]) | 439.0 |
| N-H | C#CC1CCCCC([N]C(=O)Nc2ccc3nccnc3c2)C1 + hydrogen atom ([H]) | 421.7 |
| C-H | C#CC1[CH]CCCC(NC(=O)Nc2ccc3nccnc3c2)C1 + hydrogen atom ([H]) | 409.4 |
| C-H | C#CC1[CH]C(NC(=O)Nc2ccc3nccnc3c2)CCCC1 + hydrogen atom ([H]) | 405.1 |
| C-H | C#CC1CC[CH]CC(NC(=O)Nc2ccc3nccnc3c2)C1 + hydrogen atom ([H]) | 402.4 |
| C-H | C#CC1C[CH]CCC(NC(=O)Nc2ccc3nccnc3c2)C1 + hydrogen atom ([H]) | 401.3 |
| C-H | C#CC1CCC[CH]C(NC(=O)Nc2ccc3nccnc3c2)C1 + hydrogen atom ([H]) | 400.4 |
| C-N | C#CC1CCCCC([NH])C1 + O=[C]Nc1ccc2nccnc2c1 | 396.8 |
| C-H | C#CC1CCCC[C](NC(=O)Nc2ccc3nccnc3c2)C1 + hydrogen atom ([H]) | 388.6 |
| N-H | C#CC1CCCCC(NC(=O)[N]c2ccc3nccnc3c2)C1 + hydrogen atom ([H]) | 379.9 |
| C-N | C#CC1C[CH]CCCC1 + [NH]C(=O)Nc1ccc2nccnc2c1 | 367.3 |
| C-H | C#C[C]1CCCCC(NC(=O)Nc2ccc3nccnc3c2)C1 + hydrogen atom ([H]) | 357.7 |
| C-N | C#CC1CCCCC(N[C]=O)C1 + [NH]c1ccc2nccnc2c1 | 334.1 |

**C#CC1CCCCC(S)(NN)C1**

| bond | radicals formed | bond dissociation enthalpy (kJ/mol) |
| --- | --- | --- |
| C-H | [C]#CC1CCCCC(S)(NN)C1 + hydrogen atom ([H]) | 556.7 |
| C-C | [C]#C + NNC1(S)C[CH]CCCC1 | 511.8 |
| C-H | C#CC1[CH]CCCC(S)(NN)C1 + hydrogen atom ([H]) | 409.4 |
| C-H | C#CC1CC[CH]CC(S)(NN)C1 + hydrogen atom ([H]) | 409.0 |
| C-H | C#CC1[CH]C(S)(NN)CCCC1 + hydrogen atom ([H]) | 407.6 |
| C-H | C#CC1C[CH]CCC(S)(NN)C1 + hydrogen atom ([H]) | 405.3 |
| C-H | C#CC1CCC[CH]C(S)(NN)C1 + hydrogen atom ([H]) | 403.4 |
| S-H | C#CC1CCCCC([S])(NN)C1 + hydrogen atom ([H]) | 368.8 |
| C-H | C#C[C]1CCCCC(S)(NN)C1 + hydrogen atom ([H]) | 355.9 |
| N-H | C#CC1CCCCC(S)(N[NH])C1 + hydrogen atom ([H]) | 349.0 |
| N-H | C#CC1CCCCC(S)([N]N)C1 + hydrogen atom ([H]) | 335.5 |
| C-S | C#CC1CCCC[C](NN)C1 + sulfanyl radical ([SH]) | 289.3 |
| N-N | C#CC1CCCCC([NH])(S)C1 + amino radical ([NH2]) | 274.5 |
| C-N | C#CC1CCCC[C](S)C1 + [NH]N | 261.3 |

**C#CC1CCCCCC1**

| bond | radicals formed | bond dissociation enthalpy (kJ/mol) |
| --- | --- | --- |
| C-H | [C]#CC1CCCCCC1 + hydrogen atom ([H]) | 555.1 |
| C-C | [C]#C + [CH]1CCCCCC1 | 507.2 |
| C-H | C#CC1[CH]CCCCC1 + hydrogen atom ([H]) | 405.0 |
| C-H | C#CC1C[CH]CCCC1 + hydrogen atom ([H]) | 400.5 |
| C-H | C#CC1CC[CH]CCC1 + hydrogen atom ([H]) | 400.1 |
| C-H | C#C[C]1CCCCCC1 + hydrogen atom ([H]) | 350.9 |